**Bond lengths and angles of CS[C@@]1(/C=C\P(C)C)O[C@@H](C=O)S[C@]1(B(O)O)[N+](=O)[O-], calculated (gas phase, atoms numbered as in the SMILES, hydrogens last)**

bond     length (Å)
C1-S2    1.801
S2-C3    1.828
C3-C4    1.511
C4=C5    1.335
C5-P6    1.819
P6-C7    1.831
P6-C8    1.834
C3-O9    1.421
O9-C10   1.401
C10-C11  1.535
C11=O12  1.205
C10-S13  1.824
S13-C14  1.792
C14-B15  1.623
B15-O16  1.339
B15-O17  1.361
C14-N18  1.541
N18=O19  1.226
N18-O20  1.212
C14-C3   1.566

angle       value (degrees)
C1-S2-C3    99.0
S2-C3-C4    114.3
S2-C3-O9    110.2
S2-C3-C14   107.6
C4-C3-O9    102.9
C4-C3-C14   115.6
O9-C3-C14   105.7
C3-C4-C5    129.8
C4-C5-P6    129.0
C5-P6-C7    97.9
C5-P6-C8    100.8
C7-P6-C8    100.0
C3-O9-C10   111.1
O9-C10-C11  112.7